## Calculated bond lengths and angles (gas phase, atoms numbered as in the SMILES, hydrogens last)

### C=C(F)[C@]1(NC(C)=O)CN(C)CCC[C@H]1OCN

| bond | length (Å) |
| --- | --- |
| C1=C2 | 1.323 |
| C2-F3 | 1.357 |
| C2-C4 | 1.511 |
| C4-N5 | 1.447 |
| N5-C6 | 1.355 |
| C6-C7 | 1.512 |
| C6=O8 | 1.220 |
| C4-C9 | 1.551 |
| C9-N10 | 1.452 |
| N10-C11 | 1.454 |
| N10-C12 | 1.453 |
| C12-C13 | 1.525 |
| C13-C14 | 1.528 |
| C14-C15 | 1.523 |
| C15-O16 | 1.425 |
| O16-C17 | 1.434 |
| C17-N18 | 1.420 |
| C15-C4 | 1.549 |

| angle | value (degrees) |
| --- | --- |
| C1-C2-F3 | 119.0 |
| C1-C2-C4 | 129.8 |
| F3-C2-C4 | 111.2 |
| C2-C4-N5 | 110.5 |
| C2-C4-C9 | 107.9 |
| C2-C4-C15 | 108.0 |
| N5-C4-C9 | 112.4 |
| N5-C4-C15 | 106.2 |
| C9-C4-C15 | 111.8 |
| C4-N5-C6 | 127.1 |
| N5-C6-C7 | 114.5 |
| N5-C6-O8 | 124.2 |
| C7-C6-O8 | 121.3 |
| C4-C9-N10 | 112.6 |

### O=C(Nc1c[nH]c(O)n1)N[C@]12CCCCC[C@H]1CCCC2

| bond | length (Å) |
| --- | --- |
| O1=C2 | 1.221 |
| C2-N3 | 1.377 |
| N3-C4 | 1.389 |
| C4:C5 | 1.362 |
| C5:N6 | 1.399 |
| N6:C7 | 1.341 |
| C7-O8 | 1.341 |
| C7:N9 | 1.304 |
| C2-N10 | 1.366 |
| N10-C11 | 1.473 |
| C11-C12 | 1.547 |
| C12-C13 | 1.531 |
| C13-C14 | 1.527 |
| C14-C15 | 1.523 |
| C15-C16 | 1.527 |
| C16-C17 | 1.538 |
| C17-C18 | 1.533 |
| C18-C19 | 1.524 |
| C19-C20 | 1.524 |
| C20-C21 | 1.525 |
| N9:C4 | 1.383 |
| C17-C11 | 1.544 |
| C21-C11 | 1.538 |

| angle | value (degrees) |
| --- | --- |
| O1-C2-N3 | 121.6 |
| O1-C2-N10 | 124.9 |
| N3-C2-N10 | 113.5 |
| C2-N3-C4 | 123.6 |
| N3-C4-C5 | 131.2 |
| N3-C4-N9 | 117.1 |
| C5-C4-N9 | 111.7 |
| C4-C5-N6 | 104.0 |
| C5-N6-C7 | 106.9 |
| N6-C7-O8 | 120.2 |
| N6-C7-N9 | 113.5 |
| O8-C7-N9 | 126.3 |
| C7-N9-C4 | 103.9 |
| C2-N10-C11 | 126.3 |